Enthalpies of homolysis of CC(=O)COc1c(O)c[nH]c1Cl, calculated (isolated molecules, 298.15 K, machine-learned potential, ±0.5 kcal/mol):

bond: radicals formed | enthalpy of homolysis (kcal/mol)
C-H: CC(=O)COc1c(O)[c][nH]c1Cl + hydrogen atom ([H]) | 118.4
C-O: CC(=O)COc1[c]c[nH]c1Cl + hydroxyl radical ([OH]) | 116.2
C-O: CC(=O)C[O] + Oc1[c]c(Cl)[nH]c1 | 107.3
C-Cl: CC(=O)COc1[c][nH]cc1O + chlorine atom ([Cl]) | 101.7
C-H: [CH2]C(=O)COc1c(O)c[nH]c1Cl + hydrogen atom ([H]) | 96.6
C-H: CC(=O)[CH]Oc1c(O)c[nH]c1Cl + hydrogen atom ([H]) | 89.2
C-C: methyl radical ([CH3]) + O=[C]COc1c(O)c[nH]c1Cl | 86.7
C-C: acetyl radical (C[C]=O) + [CH2]Oc1c(O)c[nH]c1Cl | 83.7
N-H: CC(=O)COC1=C(Cl)[N]C=C1O + hydrogen atom ([H]) | 82.3
O-H: CC(=O)COc1c([O])c[nH]c1Cl + hydrogen atom ([H]) | 80.4
C-O: [CH2]C(C)=O + [O]c1c(O)c[nH]c1Cl | 49.8